# Effects of one substituent (computed, gas phase, 298.15 K, from a machine-learned potential, ±2 kJ/mol)

## Bond dissociation enthalpy

substituent: molecule | product | bond dissociation enthalpy (kJ/mol)
- formyl: COCOC(=O)NCC=O | COCO[C]=O + [NH]CC=O | 424
- mercapto: COCOC(=O)NCS | COCO[C]=O + [NH]CS | 424
- cyclopropyl: COCOC(=O)NCC1CC1 | COCO[C]=O + [NH]CC1CC1 | 424
- carbamoyl: COCOC(=O)NCC(N)=O | COCO[C]=O + [NH]CC(N)=O | 419
- methyl: CCNC(=O)OCOC | CC[NH] + COCO[C]=O | 424
- amino: COCOC(=O)NCN | COCO[C]=O + [NH]CN | 424
- dimethylamino: COCOC(=O)NCN(C)C | COCO[C]=O + CN(C)C[NH] | 423
- hydroxy: COCOC(=O)NCO | COCO[C]=O + [NH]CO | 424

## Deprotonation enthalpy

substituent: molecule | product | deprotonation enthalpy (kJ/mol)
- phenyl: Fc1ccc(-c2ccccc2)[nH]1 | Fc1ccc(-c2ccccc2)[n-]1 | 1416
- chloro: Fc1ccc(Cl)[nH]1 | Fc1ccc(Cl)[n-]1 | 1411
- hydroxymethyl: OCc1ccc(F)[nH]1 | OCc1ccc(F)[n-]1 | 1429
- vinyl: C=Cc1ccc(F)[nH]1 | C=Cc1ccc(F)[n-]1 | 1433
- ethynyl: C#Cc1ccc(F)[nH]1 | C#Cc1ccc(F)[n-]1 | 1421
- cyclopropyl: Fc1ccc(C2CC2)[nH]1 | Fc1ccc(C2CC2)[n-]1 | 1448
- cyano: N#Cc1ccc(F)[nH]1 | N#Cc1ccc(F)[n-]1 | 1373
- dimethylamino: CN(C)c1ccc(F)[nH]1 | CN(C)c1ccc(F)[n-]1 | 1446

## Loss of water

substituent: molecule | product | reaction enthalpy (kJ/mol)
- cyano: N#CC(O)CC(=O)CBr | N#CC=CC(=O)CBr + O | 35
- acetamido: CC(=O)NC(O)CC(=O)CBr | CC(=O)NC=CC(=O)CBr + O | 29
- vinyl: C=CC(O)CC(=O)CBr | C=CC=CC(=O)CBr + O | 24
- phenoxy: O=C(CBr)CC(O)Oc1ccccc1 | O=C(C=COc1ccccc1)CBr + O | 63
- carboxy: O=C(CBr)CC(O)C(=O)O | O=C(O)C=CC(=O)CBr + O | 49
- H: O=C(CBr)CCO | C=CC(=O)CBr + O | 43
- 4-cyanophenyl: N#Cc1ccc(C(O)CC(=O)CBr)cc1 | N#Cc1ccc(C=CC(=O)CBr)cc1 + O | 35
- mercapto: O=C(CBr)CC(O)S | O=C(C=CS)CBr + O | 28